**Isomers of C15H14O, computed (isolated molecules, 298.15 K, ±0.3 kcal/mol)**

isomer: enthalpy above the lowest of these (kcal/mol)
Cc1ccc(-c2cccc(/C=C\O)c2)cc1: 0.0
Cc1ccc(-c2cccc(/C=C/O)c2)cc1: 0.8